Computed conformers (isolated molecules, atoms numbered as in the SMILES, hydrogens last, machine-learned potential, ±0.004 eV)

C=CCC(C)(C)CO

{"conformer": "1", "shape": "C1-C2-C3-C4 -118°; C2-C3-C4-C5 179°; C3-C4-C7-O8 -72°; C4-C7-O8-H22 64°", "delta_e_ev": 0.000}
{"conformer": "2", "shape": "C1-C2-C3-C4 -113°; C2-C3-C4-C5 -62°; C3-C4-C7-O8 -60°; C4-C7-O8-H22 -70°", "delta_e_ev": 0.038}
{"conformer": "3", "shape": "C1-C2-C3-C4 -114°; C2-C3-C4-C5 65°; C3-C4-C7-O8 62°; C4-C7-O8-H22 -179°", "delta_e_ev": 0.038}
{"conformer": "4", "shape": "C1-C2-C3-C4 -114°; C2-C3-C4-C5 61°; C3-C4-C7-O8 -177°; C4-C7-O8-H22 69°", "delta_e_ev": 0.061}
{"conformer": "5", "shape": "C1-C2-C3-C4 -113°; C2-C3-C4-C5 175°; C3-C4-C7-O8 65°; C4-C7-O8-H22 66°", "delta_e_ev": 0.068}

O=C(N[C@]1(C(F)(F)F)CCC[C@H]2CSC[C@H]2S1)[C@H]1CCCNC1

{"conformer": "1", "shape": "O1-C2-N3-C4 3°; C2-N3-C4-C5 99°; N3-C4-C5-F6 173°; O1-C2-C18-C19 -4°; C2 on C18 axial", "delta_e_ev": 0.000}
{"conformer": "2", "shape": "O1-C2-N3-C4 -11°; C2-N3-C4-C5 -175°; N3-C4-C5-F6 -58°; O1-C2-C18-C19 -52°; C2 on C18 equatorial", "delta_e_ev": 0.047}
{"conformer": "3", "shape": "O1-C2-N3-C4 0°; C2-N3-C4-C5 88°; N3-C4-C5-F6 -64°; O1-C2-C18-C19 -40°; C2 on C18 equatorial", "delta_e_ev": 0.115}
{"conformer": "4", "shape": "O1-C2-N3-C4 4°; C2-N3-C4-C5 80°; N3-C4-C5-F6 180°; O1-C2-C18-C19 -57°; C2 on C18 equatorial", "delta_e_ev": 0.155}